Reaction energies (calculated, isolated molecules, 298.15 K, machine-learned potential, ±0.6 kcal/mol):

reaction: type; ΔH (kcal/mol)
NC=CCC(F)(F)F + C=CC=C (1,3-butadiene) ⇌ NC1CC=CCC1CC(F)(F)F: Diels-Alder reaction with 1,3-butadiene; -35.5
NC=CCC(F)(F)F + [H][H] (hydrogen) ⇌ NCCCC(F)(F)F: hydrogenation of the C=C bond; -23.8
NC=CCC(F)(F)F + Cl (hydrogen chloride) ⇌ NCC(Cl)CC(F)(F)F: addition of hydrogen chloride to the C=C bond; -8.9